**Conformers, computed (isolated molecules, atoms numbered as in the SMILES, hydrogens last, machine-learned potential, ±0.4 kJ/mol)**

**CN(C)c1ccc(C(=O)O)o1**

conformer,shape,energy above the lowest (kJ/mol)
1,C1-N2-C4-C5 -13°; C6-C7-C8-O9 177°; C7-C8-O10-H20 -180°,0.00
2,C1-N2-C4-C5 -150°; C6-C7-C8-O9 -2°; C7-C8-O10-H20 180°,1.06
3,C1-N2-C4-C5 -8°; C6-C7-C8-O9 -1°; C7-C8-O10-H20 1°,11.31
4,C1-N2-C4-C5 12°; C6-C7-C8-O9 -172°; C7-C8-O10-H20 4°,21.95

**Cc1cccc(SCC(F)(F)F)c1F**

conformer,shape,energy above the lowest (kJ/mol)
1,C5-C6-S7-C8 122°; C6-S7-C8-C9 -77°; S7-C8-C9-F10 -179°,0.00
2,C5-C6-S7-C8 79°; C6-S7-C8-C9 81°; S7-C8-C9-F10 177°,5.38
3,C5-C6-S7-C8 -123°; C6-S7-C8-C9 164°; S7-C8-C9-F10 176°,7.97
4,C5-C6-S7-C8 -124°; C6-S7-C8-C9 -137°; S7-C8-C9-F10 -55°,9.23

**CC[C@@H](Cl)C[Si](C)(C)C**

conformer,shape,energy above the lowest (kJ/mol)
1,C1-C2-C3-Cl4 63°; C2-C3-C5-Si6 178°; C3-C5-Si6-C7 -154°,0.00
2,C1-C2-C3-Cl4 173°; C2-C3-C5-Si6 -180°; C3-C5-Si6-C7 87°,2.02
3,C1-C2-C3-Cl4 -68°; C2-C3-C5-Si6 63°; C3-C5-Si6-C7 -80°,2.07
4,C1-C2-C3-Cl4 61°; C2-C3-C5-Si6 67°; C3-C5-Si6-C7 157°,2.08
5,C1-C2-C3-Cl4 -66°; C2-C3-C5-Si6 175°; C3-C5-Si6-C7 -35°,2.47

**CC(C)(O)CC(N)=O**

conformer,shape,energy above the lowest (kJ/mol)
1,C1-C2-O4-H15 73°; C1-C2-C5-C6 -60°; C2-C5-C6-N7 141°; C5-C6-N7-H18 3°; hydrogen bond O4-H···O8 1.94 Å,0.00
2,C1-C2-O4-H15 -64°; C1-C2-C5-C6 173°; C2-C5-C6-N7 63°; C5-C6-N7-H18 -18°; hydrogen bond N7-H···O4 2.10 Å,5.88
3,C1-C2-O4-H15 -171°; C1-C2-C5-C6 178°; C2-C5-C6-N7 74°; C5-C6-N7-H18 19°,10.19
4,C1-C2-O4-H15 -61°; C1-C2-C5-C6 63°; C2-C5-C6-N7 179°; C5-C6-N7-H18 0°,15.55

**CN(C#N)Cc1nnn[nH]1**

conformer,shape,energy above the lowest (kJ/mol)
1,C1-N2-C5-C6 68°; N2-C5-C6-N7 -119°,0.00
2,C1-N2-C5-C6 72°; N2-C5-C6-N7 -138°,8.15

**CC(=O)COc1cccc(S(C)(=O)=O)c1**

conformer,shape,energy above the lowest (kJ/mol)
1,C1-C2-C4-O5 28°; C2-C4-O5-C6 72°; C4-O5-C6-C7 1°; C9-C10-S11-C12 89°,0.00
2,C1-C2-C4-O5 179°; C2-C4-O5-C6 74°; C4-O5-C6-C7 177°; C9-C10-S11-C12 88°,0.29
3,C1-C2-C4-O5 -3°; C2-C4-O5-C6 -179°; C4-O5-C6-C7 180°; C9-C10-S11-C12 -88°,0.91
4,C1-C2-C4-O5 14°; C2-C4-O5-C6 -178°; C4-O5-C6-C7 180°; C9-C10-S11-C12 91°,0.92
5,C1-C2-C4-O5 9°; C2-C4-O5-C6 -179°; C4-O5-C6-C7 2°; C9-C10-S11-C12 91°,2.59